Heart of single atoms of B and N, B10N10, calculated:

Start (Å):
N 0.04 1.56 -0.02
B 0.65 2.91 -0.03
N 1.94 3.54 -0.06
B 3.34 3.53 -0.04
N 4.46 2.53 -0.02
B 4.85 1.14 -0.01
N 4.51 -0.25 0.18
B 3.52 -1.46 0.05
N 2.43 -2.47 -0.04
B 1.27 -3.50 -0.05
N 0.25 -4.58 0.05
B -1.34 -3.37 -0.00
N -2.28 -2.35 0.03
B -3.47 -1.38 0.05
N -4.43 -0.13 0.14
B -4.81 1.12 -0.00
N -4.46 2.42 -0.01
B -3.39 3.42 0.00
N -1.94 3.62 0.08
B -0.69 2.79 0.07

Relaxed: B10N10
Energy released: 2197 kJ/mol, ±2%

Relaxed positions (Å):
N -0.10 4.69 -0.06
B 1.16 4.32 -0.09
N 2.42 3.96 -0.11
B 3.22 2.91 -0.11
N 4.03 1.88 -0.10
B 4.05 0.57 -0.07
N 4.10 -0.75 -0.04
B 3.35 -1.82 0.00
N 2.62 -2.91 0.04
B 1.38 -3.34 0.07
N 0.14 -3.78 0.09
B -1.12 -3.41 0.11
N -2.38 -3.05 0.12
B -3.17 -2.00 0.12
N -3.98 -0.97 0.12
B -4.01 0.34 0.11
N -4.05 1.66 0.09
B -3.30 2.73 0.06
N -2.57 3.82 0.02
B -1.33 4.25 -0.02

Ladder of single atoms of H and Li, H8Li8:

Start (Å):
H -0.01 1.28 -0.07
Li 0.02 2.62 0.07
Li -0.09 3.92 -0.03
H 0.05 5.08 0.07
Li -0.08 6.51 0.04
H 0.11 7.72 0.00
Li 2.69 -0.02 -0.11
H 2.66 1.30 -0.07
Li 2.54 2.51 0.01
H 2.69 3.86 0.05
H 2.63 5.15 0.01
Li 2.60 6.43 0.03
H 2.72 7.72 0.01
Li 1.24 1.39 -0.01
H 1.31 4.03 0.01
Li 1.37 6.57 -0.04

Relaxed: H6Li8 and H2 (hydrogen)
Energy released: 2116 kJ/mol, ±2%

Relaxed positions (Å):
H (-0.10, 0.61, -0.14); Li (-0.11, 2.28, -0.12); Li (0.71, 5.35, 0.27); H (-0.64, 6.47, 0.26); Li (-1.53, 7.94, 0.14); H (-0.42, 9.14, 0.60); Li (4.11, 0.07, 0.54); H (2.84, 1.24, 0.15); Li (2.67, 2.97, -0.05); H (3.29, 3.38, -1.99); H (2.89, 2.75, -2.12); Li (3.51, 5.76, 0.84); H (2.01, 6.59, 0.79); Li (1.49, 0.00, 0.08); H (0.97, 3.64, -0.06); Li (0.76, 7.86, 0.80)

Heated to 2200 K, 1.5 ps at each temperature: H6Li6, Li2 and H2

Pair of linked rings of single atoms of S and Zn, Zn12S12:

Start (Å):
Zn (4.27, -0.05, -0.02); Zn (3.59, 2.02, 0.03); Zn (2.01, 3.55, 0.03); Zn (0.09, 4.04, 0.06); Zn (-2.17, 3.65, -0.03); Zn (-3.56, 2.00, -0.00); Zn (-4.00, 0.02, -0.05); Zn (-3.46, -1.98, -0.09); Zn (-2.15, -3.57, 0.07); Zn (-0.05, -4.06, 0.04); Zn (2.05, -3.45, 0.04); Zn (3.56, -2.07, -0.00); S (8.55, 0.01, -0.10); S (7.79, 0.03, 2.02); S (6.33, 0.03, 3.61); S (4.28, 0.03, 4.00); S (2.15, 0.04, 3.66); S (0.75, 0.04, 2.05); S (0.23, 0.05, -0.01); S (0.67, -0.04, -2.07); S (2.25, 0.06, -3.77); S (4.34, -0.06, -4.06); S (6.28, 0.01, -3.48); S (7.70, 0.03, -2.10)

Relaxed: Zn10S8 and Zn2S4
Energy released: 23.6 eV, ±2%

Relaxed positions (Å):
Zn (5.99, -0.31, 0.41); Zn (3.64, 1.41, -1.73); Zn (3.58, 1.96, 0.61); Zn (1.43, 2.54, 1.77); Zn (-1.03, 2.10, 1.94); Zn (-3.49, 2.65, 1.69); Zn (-4.57, 0.39, 0.50); Zn (-2.48, -0.99, 0.37); Zn (-0.77, -2.64, -0.35); Zn (1.69, -2.66, -0.23); Zn (3.56, -1.50, 0.83); Zn (4.55, -1.12, -1.43); S (8.12, -0.20, -0.56); S (7.95, -1.57, 0.90); S (5.30, 1.19, 2.04); S (3.55, 0.06, 2.47); S (0.23, -0.89, 2.10); S (-1.63, -0.21, 2.58); S (-1.11, 1.00, -0.35); S (0.64, 0.11, 0.17); S (2.40, -0.60, -2.52); S (3.34, -1.05, -4.33); S (5.28, -0.67, -3.74); S (5.34, 1.33, -3.30)

Heated to 2200 K, 1.5 ps at each temperature: Zn8S8, Zn3S4 and Zn

Spiral of single atoms of H, O and Si, Si5H10O14:

Start (Å):
O -0.42 0.70 -0.07
H -1.54 -0.10 -0.19
O -1.24 -1.42 -0.08
Si 0.16 -2.17 0.06
H 1.51 -1.81 -0.00
O 2.68 -0.82 0.01
Si 2.86 0.61 0.01
H 2.39 1.92 -0.04
O 1.35 3.02 0.08
O 0.10 3.58 -0.01
O -1.55 3.53 -0.06
O -2.71 2.81 0.04
O -3.63 1.72 0.08
H -4.14 0.26 -0.17
H -4.19 -1.10 0.03
O -3.75 -2.54 -0.07
O -2.89 -3.69 0.18
H -1.72 -4.64 -0.01
Si -0.20 -4.88 0.01
Si 1.21 -4.95 0.08
H 2.64 -4.56 -0.10
Si 3.81 -3.71 0.07
H 4.82 -2.54 0.04
H 5.47 -1.30 -0.12
O 5.72 0.16 0.02
O 5.68 1.68 -0.06
O 5.03 3.14 0.08
O 4.28 4.27 0.03
H 3.09 5.47 -0.01

Relaxed: Si5H7O5, O3, 3 O2 (oxygen), H2 and H
Energy released: 49.0 eV, ±2%

Relaxed positions (Å):
O 2.37 0.56 -1.08
H 1.60 0.20 -1.51
O 1.14 -2.27 -1.26
Si 2.69 -3.03 -1.26
H 3.11 -3.16 -2.66
O 3.61 -1.78 -0.59
Si 3.04 -0.34 0.07
H 2.13 -0.70 1.15
O 1.03 2.03 1.58
O 0.10 2.45 0.94
O -2.87 2.90 0.67
O -4.09 3.24 0.76
O -4.95 2.30 0.75
H -7.41 -0.06 -0.23
H -6.90 0.44 -0.03
O -4.57 -1.50 0.41
O -3.61 -2.18 0.66
H -1.04 -3.06 -0.21
Si 0.40 -3.42 -0.35
Si 2.07 -4.87 0.15
H 4.93 -3.74 -0.84
Si 5.50 -2.33 -0.67
H 5.57 -2.06 -2.15
H 5.47 -0.87 1.25
O 4.77 -0.34 1.70
O 4.36 0.51 0.56
O 3.67 3.58 0.69
O 3.01 4.59 0.65
H -0.32 5.55 0.69

Spring of single atoms of Al, Al24:

Start (Å):
Al 2.26 1.69 0.39
Al 0.82 2.65 0.78
Al -1.00 2.56 1.16
Al -2.35 1.58 1.54
Al -2.79 -0.21 1.85
Al -2.08 -1.88 2.27
Al -0.58 -2.84 2.66
Al 1.16 -2.55 3.01
Al 2.49 -1.27 3.36
Al 2.75 0.52 3.77
Al 1.86 2.15 4.14
Al 0.24 2.69 4.53
Al -1.54 2.48 4.93
Al -2.62 1.08 5.27
Al -2.58 -0.76 5.74
Al -1.61 -2.16 6.15
Al -0.01 -2.94 6.41
Al 1.60 -2.22 6.80
Al 2.68 -0.85 7.13
Al 2.59 0.93 7.57
Al 1.46 2.45 7.84
Al -0.18 2.84 8.32
Al -1.81 2.06 8.69
Al -2.85 0.58 9.14

Relaxed: Al24
Energy released: 9394 kJ/mol, ±2%

Tree of single atoms of Be and O, Be6O6:

Start (Å):
O -0.03 -0.08 -0.01
Be 0.02 1.45 -0.02
O -0.06 2.96 -0.01
Be 0.09 4.38 -0.00
O -0.13 5.79 -0.04
Be -0.08 7.19 0.07
O -3.12 3.07 0.06
Be -1.51 2.55 0.03
O 1.60 2.55 0.02
Be 3.03 3.23 0.09
O -2.16 5.64 -0.12
Be 2.18 5.73 -0.02

Relaxed: Be6O6
Energy released: 19.8 eV, ±2%